**Computed enthalpies of homolysis (gas phase, 298.15 K, some bonds left out, machine-learned potential, ±0.02 eV)**

**COC(=O)CC(O)=CC1CC1**

bond: radicals formed | enthalpy of homolysis (eV)
C-H: COC(=O)[CH]C(O)=CC1CC1 + hydrogen atom, [H] | 3.463
C-C: CO[C]=O + [CH2]C(O)=CC1CC1 | 3.529
O-H: COC(=O)CC([O])=CC1CC1 + hydrogen atom, [H] | 3.552
C-H: COC(=O)CC(O)=C[C]1CC1 + hydrogen atom, [H] | 4.118
C-H: [CH2]OC(=O)CC(O)=CC1CC1 + hydrogen atom, [H] | 4.341
C-C: [CH2]C(=O)OC + O[C]=CC1CC1 | 4.348
C-O: methoxy radical, C[O] + O=[C]CC(O)=CC1CC1 | 4.412
C-H: COC(=O)CC(O)=CC1[CH]C1 + hydrogen atom, [H] | 4.694
C-H: COC(=O)CC(O)=[C]C1CC1 + hydrogen atom, [H] | 4.828
C-O: COC(=O)C[C]=CC1CC1 + hydroxyl radical, [OH] | 4.879
C-C: [CH]=C(O)CC(=O)OC + [CH]1CC1 | 4.960

**COC(=O)CC(O)=C[N+](=O)[O-]**

C-N: [CH]=C(O)CC(=O)OC + O=[N+][O-] | 3.455
C-C: CO[C]=O + [CH2]C(O)=C[N+](=O)[O-] | 3.499
C-H: COC(=O)[CH]C(O)=C[N+](=O)[O-] + hydrogen atom, [H] | 3.783
C-O: methyl radical, [CH3] + [O]C(=O)CC(O)=C[N+](=O)[O-] | 3.883
O-H: COC(=O)CC([O])=C[N+](=O)[O-] + hydrogen atom, [H] | 4.086
C-C: [CH2]C(=O)OC + O=[N+]([O-])C=[C]O | 4.308
C-H: [CH2]OC(=O)CC(O)=C[N+](=O)[O-] + hydrogen atom, [H] | 4.343
C-O: methoxy radical, C[O] + O=[C]CC(O)=C[N+](=O)[O-] | 4.373
C-O: COC(=O)C[C]=C[N+](=O)[O-] + hydroxyl radical, [OH] | 5.101
C-H: COC(=O)CC(O)=[C][N+](=O)[O-] + hydrogen atom, [H] | 5.228